**Reaction enthalpies from bond strengths, calculated (gas phase, 298.15 K, bond dissociation enthalpies in kcal/mol, machine-learned potential, ±0.5 kcal/mol)**

OCCOCBr + chlorine (ClCl) -> OC(Cl)COCBr + hydrogen chloride (Cl); broken C-H in OCCOCBr 95.7, Cl-Cl in chlorine (ClCl) 57.8; formed C-Cl in OC(Cl)COCBr 82.5, H-Cl in hydrogen chloride (Cl) 103.0; ΔH 153.5 - 185.5 = -32.0 kcal/mol